**Computed reaction enthalpies from bond strengths (isolated molecules, 298.15 K, bond dissociation enthalpies in kJ/mol, ±1.8 kJ/mol)**

NC(O)CCl + ClCl (chlorine) → OC(Cl)CCl + NCl; broken C-N in NC(O)CCl 368.3, Cl-Cl in ClCl (chlorine) 242.0; formed C-Cl in OC(Cl)CCl 339.2, N-Cl in NCl 256.4; ΔH 610.3 - 595.6 = 14.7 kJ/mol